Electron affinities of radicals (computed, gas phase, 298.15 K, from a machine-learned potential, ±0.02 eV)

radical: anion, electron affinity (eV)
- [O]P(=O)(O)OC(=O)CO: O=C(CO)OP(=O)([O-])O, 5.087